## Proton affinities, computed (gas phase, 298.15 K, ±1.8 kJ/mol)

### O=C(O)CC(=O)Cl

ion formed          atom  proton affinity (kJ/mol)
O=C(Cl)CC(O)=[OH+]  O     800

### O=C(O)CC(=O)O

ion formed         atom  proton affinity (kJ/mol)
O=C(O)CC(O)=[OH+]  O     833

### O=C(O)CC(=O)OC(F)(F)F

ion formed                 atom  proton affinity (kJ/mol)
O=C(CC(O)=[OH+])OC(F)(F)F  O     805
O=C(O)CC(=[OH+])OC(F)(F)F  O     802